## Calculated tautomers (gas phase, 298.15 K, ±3 kJ/mol)

tautomer A: tautomer B, ΔH (A to B) (kJ/mol), ΔG (A to B) (kJ/mol)
N#Cc1cccc(NC(=O)CCO)c1: N#Cc1cccc(NC(O)=CCO)c1, 95, 95
N#Cc1cccc(NC(=O)CCO)c1: N#Cc1cccc(N=C(O)CCO)c1, 51, 51
N#Cc1cccc(NC(=O)CCl)c1: N#Cc1cccc(NC(O)=CCl)c1, 96, 97
N#Cc1cccc(NC(=O)CCl)c1: N#Cc1cccc(N=C(O)CCl)c1, 54, 56
N#Cc1cccc(NC(=O)CO)c1: N#Cc1cccc(N=C(O)CO)c1, 50, 52
N#Cc1cccc(NC(=O)CO)c1: N#Cc1cccc(NC(O)C=O)c1, 69, 71
N#Cc1cccc(NC(=O)CO)c1: N#Cc1cccc(NC(O)=CO)c1, 96, 98
N#Cc1cccc(NC(=O)CS)c1: N#Cc1cccc(N=C(O)CS)c1, 55, 54
N#Cc1cccc(NC(=O)CS)c1: N#Cc1cccc(NC(O)C=S)c1, 115, 116
N#Cc1cccc(NC(=O)CS)c1: N#Cc1cccc(NC(O)=CS)c1, 86, 87
N#Cc1cccc(NC(=O)C[N+](=O)[O-])c1: N#Cc1cccc(NC(=O)C=[N+]([O-])O)c1, 26, 27
N#Cc1cccc(NC(=O)C[N+](=O)[O-])c1: N#Cc1cccc(N=C(O)C[N+](=O)[O-])c1, 52, 53
N#Cc1cccc(NC(=O)C[N+](=O)[O-])c1: N#Cc1cccc(N=C(O)C=[N+]([O-])O)c1, 75, 76
N#Cc1cccc(NC(=O)C[N+](=O)[O-])c1: N#Cc1cccc(NC(O)=C=[N+]([O-])O)c1, 227, 226
N#Cc1cccc(NC(=O)Cc2ccccc2)c1: N#Cc1cccc(NC(O)=Cc2ccccc2)c1, 89, 90
N#Cc1cccc(NC(=O)Cc2ccccc2)c1: N#Cc1cccc(N=C(O)Cc2ccccc2)c1, 47, 49
NC(=O)CC(=O)Nc1cccc(Br)c1: NC(=O)C=C(O)Nc1cccc(Br)c1, 39, 40
NC(=O)CC(=O)Nc1cccc(Br)c1: N=C(O)C=C(O)Nc1cccc(Br)c1, 103, 107
NC(=O)CC(=O)Nc1cccc(Br)c1: NC(O)=CC(=O)Nc1cccc(Br)c1, 35, 39
NC(=O)CC(=O)Nc1cccc(Br)c1: N=C(O)CC(O)=Nc1cccc(Br)c1, 107, 109
NC(=O)CC(=O)Nc1cccc(C(=O)O)c1: N=C(O)CC(=O)Nc1cccc(C(=O)O)c1, 60, 62
NC(=O)CC(=O)Nc1cccc(C(=O)O)c1: NC(O)=CC(O)=Nc1cccc(C(=O)O)c1, 87, 91
NC(=O)CC(=O)Nc1cccc(C(=O)O)c1: NC(=O)C=C(O)Nc1cccc(C(=O)O)c1, 40, 42
NC(=O)CC(=O)Nc1cccc(C(=O)O)c1: N=C(O)C=C(O)Nc1cccc(C(=O)O)c1, 101, 105
NC(=O)CC(=O)Nc1cccc(C(F)(F)F)c1: N=C(O)CC(O)=Nc1cccc(C(F)(F)F)c1, 108, 111
NC(=O)CC(=O)Nc1cccc(C(F)(F)F)c1: N=C(O)CC(=O)Nc1cccc(C(F)(F)F)c1, 62, 63
NC(=O)CC(=O)Nc1cccc(C(F)(F)F)c1: N=C(O)C=C(O)Nc1cccc(C(F)(F)F)c1, 120, 123
NC(=O)CC(=O)Nc1cccc(C(F)(F)F)c1: NC(O)=CC(=O)Nc1cccc(C(F)(F)F)c1, 35, 39
NC(=O)CC(=O)Nc1cccc(C(N)=O)c1: N=C(O)c1cccc(N=C(O)CC(N)=O)c1, 109, 106
NC(=O)CC(=O)Nc1cccc(C(N)=O)c1: N=C(O)CC(O)=Nc1cccc(C(N)=O)c1, 113, 110
NC(=O)CC(=O)Nc1cccc(C(N)=O)c1: N=C(O)C=C(O)Nc1cccc(C(N)=O)c1, 107, 105
NC(=O)CC(=O)Nc1cccc(C(N)=O)c1: N=C(O)c1cccc(NC(=O)C=C(N)O)c1, 91, 90
NC(=O)CC(=O)Nc1cccc(C2CC2)c1: NC(=O)CC(O)=Nc1cccc(C2CC2)c1, 58, 58
NC(=O)CC(=O)Nc1cccc(C2CC2)c1: NC(O)=CC(=O)Nc1cccc(C2CC2)c1, 59, 60
NC(=O)CC(=O)Nc1cccc(C2CC2)c1: N=C(O)CC(=O)Nc1cccc(C2CC2)c1, 60, 63
NC(=O)CC(=O)Nc1cccc(C2CC2)c1: NC(=O)C=C(O)Nc1cccc(C2CC2)c1, 42, 44
NC(=O)CC(=O)Nc1cccc(F)c1: N=C(O)CC(=O)Nc1cccc(F)c1, 62, 63
NC(=O)CC(=O)Nc1cccc(F)c1: NC(O)=CC(O)=Nc1cccc(F)c1, 87, 90
NC(=O)CC(=O)Nc1cccc(F)c1: N=C(O)CC(O)=Nc1cccc(F)c1, 107, 108
NC(=O)CC(=O)Nc1cccc(F)c1: NC(=O)CC(O)=Nc1cccc(F)c1, 53, 54